Isomers (computed, isolated molecules, 298.15 K)

C5H10O (±0.013 eV):

isomer,enthalpy above the lowest of these (eV)
COCC1CC1,1.189
C=C(C)COC,0.796
CC[C@H]1C[C@@H]1O,0.722
C=COCCC,0.618
C[C@H](O)C1CC1,0.564
C=CCCCO,0.498
CC/C=C/CO,0.439
C=C[C@H](O)CC,0.360
CCC/C=C\O,0.287
C=CC[C@H](C)O,0.279
C=C(C)[C@H](C)O,0.220
C1CCOCC1,0.000

C3H3NOS (±0.013 eV):

isomer,enthalpy above the lowest of these (eV)
Sc1ncco1,0.116
Oc1ccns1,0.000

C11H20N2O2S (±0.011 eV):

isomer,enthalpy above the lowest of these (eV)
O[C@H]([C@H]1CCSC1)[C@@H]1OCN[C@H]2NCC[C@@H]21,0.456
O[C@H]([C@H]1CCSC1)[C@H]1OCN[C@@H]2NCC[C@H]21,0.314
O[C@H]([C@H]1CCSC1)[C@@H]1OCN[C@H]2NCC[C@H]21,0.051
O[C@H]([C@H]1CCSC1)[C@H]1OCN[C@H]2NCC[C@H]21,0.000

C12H19BN2O3 (±0.012 eV):

isomer,enthalpy above the lowest of these (eV)
OB(O)[C@H]1CCC[C@@H]1COc1[nH]nc2c1CCC2,0.125
OB(O)[C@H]1CCC[C@H]1COc1[nH]nc2c1CCC2,0.000

C9H13NO (±0.009 eV):

isomer,enthalpy above the lowest of these (eV)
C=C/C=C(\C(=C)C)C(=O)CN,0.005
C=C/C=C(/C(=C)C)C(=O)CN,0.000

C13H15N (±0.01 eV):

isomer,enthalpy above the lowest of these (eV)
C#CCCN(C)/C=C\c1ccccc1,0.190
C#CCCN(C)/C=C/c1ccccc1,0.000

C15H24N2O (±0.03 eV):

isomer,enthalpy above the lowest of these (eV)
N#CN1CCC[C@H](CO[C@H]2CC[C@H]3CC[C@H]3C2)C1,1.471
CC(=O)[C@H]1NC[C@H]2C[C@H](C#N)CC[C@@H]2[C@@H]1C(C)C,0.000

C8H10O4 (±0.01 eV):

isomer,enthalpy above the lowest of these (eV)
CC(=O)O/C=C/[C@H](C=O)C(C)=O,0.067
CC(=O)O/C=C\[C@H](C=O)C(C)=O,0.000